Heats of reaction, computed (isolated molecules, 298.15 K, ±0.5 kcal/mol)

{"reaction": "ON=C(O)CCF + ClCl → ON=C(O)CC(F)Cl + Cl", "type": "chlorination of a saturated carbon", "delta_h_kcal_per_mol": -29.5, "delta_g_kcal_per_mol": -28.9, "log10_k": 21.2}
{"reaction": "ON=C(O)CCF + C → CC(O)=NO + CCF", "type": "exchange of groups with methane", "delta_h_kcal_per_mol": 0.6, "delta_g_kcal_per_mol": -1.3, "log10_k": 0.9}
{"reaction": "ON=C(O)CF + [H][H] → ONC(O)CF", "type": "hydrogenation of the C=N bond", "delta_h_kcal_per_mol": -10.4, "delta_g_kcal_per_mol": -1.5, "log10_k": 1.1}
{"reaction": "ON=C(O)CF + C → CCF + OC=NO", "type": "exchange of groups with methane", "delta_h_kcal_per_mol": 3.7, "delta_g_kcal_per_mol": 1.9, "log10_k": -1.4}